# Computed heats of reaction (isolated molecules, 298.15 K, ±0.8 kcal/mol)

{"reaction": "Fc1ncccc1Cc1ccccc1 + ClCl → Fc1ncccc1C(Cl)c1ccccc1 + Cl", "delta_h_kcal_per_mol": -27.5}
{"reaction": "Fc1ncccc1Cc1ccccc1 + ClCl → Fc1nc(Cl)ccc1Cc1ccccc1 + Cl", "delta_h_kcal_per_mol": -29.8}
{"reaction": "Fc1ncccc1Cc1ccccc1 + ClCl → Fc1ncc(Cl)cc1Cc1ccccc1 + Cl", "delta_h_kcal_per_mol": -27.7}
{"reaction": "Fc1ncccc1Cc1ccccc1 + O[N+](=O)[O-] → O=[N+]([O-])c1cccc(Cc2cccnc2F)c1 + O", "delta_h_kcal_per_mol": -30.8}